Bond dissociation enthalpy by substituent, computed (gas phase, 298.15 K, from a machine-learned potential, ±0.03 eV)

substituent: molecule | product | bond dissociation enthalpy (eV)
methoxycarbonyl: COC(=O)C(O)NC(=O)c1ccccc1 | COC(=O)[CH]O + [NH]C(=O)c1ccccc1 | 3.494
acetyl: CC(=O)C(O)NC(=O)c1ccccc1 | CC(=O)[CH]O + [NH]C(=O)c1ccccc1 | 3.514
vinyl: C=CC(O)NC(=O)c1ccccc1 | C=C[CH]O + [NH]C(=O)c1ccccc1 | 3.534
ethynyl: C#CC(O)NC(=O)c1ccccc1 | C#C[CH]O + [NH]C(=O)c1ccccc1 | 3.598
cyano: N#CC(O)NC(=O)c1ccccc1 | N#C[CH]O + [NH]C(=O)c1ccccc1 | 3.673
phenyl: O=C(NC(O)c1ccccc1)c1ccccc1 | [NH]C(=O)c1ccccc1 + O[CH]c1ccccc1 | 3.722
carbamoyl: NC(=O)C(O)NC(=O)c1ccccc1 | NC(=O)[CH]O + [NH]C(=O)c1ccccc1 | 3.807
methylsulfonyl: CS(=O)(=O)C(O)NC(=O)c1ccccc1 | CS(=O)(=O)[CH]O + [NH]C(=O)c1ccccc1 | 3.956
mercapto: O=C(NC(O)S)c1ccccc1 | [NH]C(=O)c1ccccc1 + O[CH]S | 3.962
methylthio: CSC(O)NC(=O)c1ccccc1 | CS[CH]O + [NH]C(=O)c1ccccc1 | 3.970
trifluoromethyl: O=C(NC(O)C(F)(F)F)c1ccccc1 | [NH]C(=O)c1ccccc1 + O[CH]C(F)(F)F | 4.111
dimethylamino: CN(C)C(O)NC(=O)c1ccccc1 | CN(C)[CH]O + [NH]C(=O)c1ccccc1 | 4.182
cyclopropyl: O=C(NC(O)C1CC1)c1ccccc1 | [NH]C(=O)c1ccccc1 + O[CH]C1CC1 | 4.205
aminomethyl: NCC(O)NC(=O)c1ccccc1 | NC[CH]O + [NH]C(=O)c1ccccc1 | 4.232
methyl: CC(O)NC(=O)c1ccccc1 | C[CH]O + [NH]C(=O)c1ccccc1 | 4.243
tert-butyl: CC(C)(C)C(O)NC(=O)c1ccccc1 | CC(C)(C)[CH]O + [NH]C(=O)c1ccccc1 | 4.250
acetoxy: CC(=O)OC(O)NC(=O)c1ccccc1 | CC(=O)O[CH]O + [NH]C(=O)c1ccccc1 | 4.252
methoxy: COC(O)NC(=O)c1ccccc1 | CO[CH]O + [NH]C(=O)c1ccccc1 | 4.267
amino: NC(O)NC(=O)c1ccccc1 | N[CH]O + [NH]C(=O)c1ccccc1 | 4.270
fluoro: O=C(NC(O)F)c1ccccc1 | [NH]C(=O)c1ccccc1 + O[CH]F | 4.380